Calculated enthalpies of isomers of C15H21BN2O4 (gas phase, 298.15 K, machine-learned potential, ±4 kJ/mol)

| isomer | ΔH relative to the lowest isomer listed (kJ/mol) |
| --- | --- |
| CCOc1ccc2nc(OB(O)O)c(CN)cc2c1C(C)C | 0 |
| O=C(OB(O)[C@@H]1CCCN1)Oc1cccc2c1CCCCN2 | 149 |